Conformers of FC(F)[C@@H]1CC[C@@H]1Cc1ccccc1, calculated (gas phase, atoms numbered as in the SMILES, hydrogens last, from a machine-learned potential, ±0.004 eV)

conformer	shape	ΔE (eV)
1	F1-C2-C4-C5 48°; C6-C7-C8-C9 -172°; C7-C8-C9-C10 -59°	0.000
2	F1-C2-C4-C5 173°; C6-C7-C8-C9 70°; C7-C8-C9-C10 83°	0.006
3	F1-C2-C4-C5 41°; C6-C7-C8-C9 -179°; C7-C8-C9-C10 119°	0.033
4	F1-C2-C4-C5 44°; C6-C7-C8-C9 74°; C7-C8-C9-C10 78°	0.046
5	F1-C2-C4-C5 -69°; C6-C7-C8-C9 170°; C7-C8-C9-C10 -70°	0.048